# Calculated geometry (gas phase, Å, at the energy minimum)

## C=C/C=C(/C(=O)C(C)C)c1ccc(C)cc1, C15H18O

Rotational constants (GHz): 0.602, 0.402, 0.276

34
C15H18O
H 2.023 2.182 1.653
H -1.945 0.946 0.901
C -0.945 -0.436 2.268
O 0.982 0.656 3.157
C 1.746 1.707 0.719
C -0.775 -0.084 -2.530
C -0.325 0.608 -1.412
H -1.161 -0.221 4.403
H -0.532 1.665 -1.311
H -3.032 0.016 1.933
H -1.073 -3.253 -3.712
H 1.180 -1.941 0.218
C -0.527 -1.448 -2.680
C -2.074 0.533 1.901
H 3.420 3.787 0.437
C 2.370 2.206 -0.489
H -0.939 -1.239 1.529
H -2.106 1.357 2.614
H 0.387 -3.159 -1.766
H -0.337 -1.696 3.924
C -0.990 -2.185 -3.905
C 0.629 -1.414 -0.550
H -2.087 -1.557 3.705
H -0.287 -2.049 -4.727
C 0.373 0.310 2.164
C 0.869 0.683 0.793
H 2.160 1.694 -1.420
H -1.332 0.443 -3.294
C 0.183 -2.100 -1.673
H 3.667 3.614 -1.387
C 3.198 3.260 -0.481
C 0.384 -0.047 -0.403
C -1.143 -1.014 3.659
H -1.961 -1.821 -4.238

## OCc1nnn[nH]1, C2H4N4O

Rotational constants (GHz): 7.996, 2.105, 1.684

11
C2H4N4O
H 1.349 1.307 -0.531
H -0.612 -0.784 1.592
O 1.639 -0.299 0.767
N -1.285 0.486 -1.188
C 1.094 0.252 -0.420
N -2.487 0.163 -0.632
N -2.332 -0.374 0.529
H 2.589 -0.182 0.754
N -1.006 -0.408 0.748
C -0.383 0.120 -0.309
H 1.434 -0.282 -1.309

## FC(F)(F)Oc1cccnc1/C=C/[C@]1(Cl)CCCC[C@@H]2CCN[C@@H]21, C17H20ClF3N2O

Rotational constants (GHz): 0.363, 0.121, 0.109

44
C17H20ClF3N2O
C -3.397 -1.135 -1.287
H 0.517 1.012 1.293
H 5.560 0.084 -0.357
C -2.149 -1.693 -1.970
H -2.217 -1.487 -3.039
C -1.340 -3.240 -0.315
N -0.674 -1.933 -0.165
C 1.833 2.897 3.282
C 4.855 0.412 0.395
H -2.941 -3.727 -1.739
C 4.363 1.220 2.582
H 6.357 0.791 1.891
C 5.304 0.810 1.651
H -1.700 0.233 0.598
H -1.326 -3.632 -2.443
C 1.237 0.763 0.529
H 4.637 1.534 3.577
C 2.650 0.794 0.923
C -2.945 1.350 -0.777
C -0.805 -1.197 -1.426
H 0.292 -2.025 0.110
F 1.506 3.497 2.139
C -0.575 0.307 -1.169
C -3.677 0.322 -1.643
H -0.041 -1.490 -2.160
C 3.034 1.219 2.198
H -4.239 -1.748 -1.616
Cl -0.621 1.141 -2.786
F 0.838 3.041 4.136
H -3.414 0.473 -2.692
H -2.840 2.275 -1.343
F 2.901 3.533 3.766
H -4.748 0.516 -1.566
O 2.049 1.574 3.124
H -2.087 -3.363 0.471
H -0.633 -4.066 -0.229
N 3.576 0.393 0.039
H -3.564 1.590 0.090
C -1.993 -3.193 -1.700
C -1.580 0.947 -0.220
C 0.849 0.437 -0.708
H 1.605 0.182 -1.441
H -1.126 1.845 0.201
H -3.327 -1.263 -0.204